**Computed electron affinities of radicals (gas phase, 298.15 K, machine-learned potential, ±0.5 kcal/mol)**

radical: anion | electron affinity (kcal/mol)
- [CH2]C(=O)OC(O)CC(=O)CCO: [CH2-]C(=O)OC(O)CC(=O)CCO | 59.0
- CC(=O)OC(O)[CH]C(=O)CCO: CC(=O)OC(O)[CH-]C(=O)CCO | 69.4
- CC(=O)OC(O)CC(=O)[CH]CO: CC(=O)OC(O)CC(=O)[CH-]CO | 56.2
- CC(=O)OC(O)CC(=O)CC[O]: CC(=O)OC(O)CC(=O)CC[O-] | 59.7